**Bond lengths and angles of O=C(O)C[C@@H](O)[C@H](O)CO, calculated (gas phase, atoms numbered as in the SMILES, hydrogens last)**

bond     length (Å)
O1=C2    1.208
C2-O3    1.341
C2-C4    1.503
C4-C5    1.520
C5-O6    1.419
C5-C7    1.518
C7-O8    1.417
C7-C9    1.514
C9-O10   1.410
O3-H11   0.966
C4-H12   1.092
C4-H13   1.090
C5-H14   1.095
O6-H15   0.964
C7-H16   1.097
O8-H17   0.962
C9-H18   1.096
C9-H19   1.088
O10-H20  0.962

angle      value (degrees)
O1-C2-O3   122.4
O1-C2-C4   125.5
O3-C2-C4   112.1
C2-C4-C5   111.8
C4-C5-O6   111.0
C4-C5-C7   112.6
O6-C5-C7   105.1
C5-C7-O8   109.4
C5-C7-C9   113.9
O8-C7-C9   105.6
C7-C9-O10  110.8